# Computed bond lengths and angles (isolated molecules, atoms numbered as in the SMILES, hydrogens last)

## CCO[C@@H](C)C(=O)N1[C@@H](C=O)[C@H]([N+](=O)[O-])C[C@H](C)[C@@H]1NOC(C)=O

bond     length (Å)
C1-C2    1.514
C2-O3    1.430
O3-C4    1.419
C4-C5    1.518
C4-C6    1.532
C6=O7    1.222
C6-N8    1.369
N8-C9    1.447
C9-C10   1.528
C10=O11  1.202
C9-C12   1.532
C12-N13  1.505
N13=O14  1.222
N13-O15  1.219
C12-C16  1.540
C16-C17  1.523
C17-C18  1.520
C17-C19  1.524
C19-N20  1.471
N20-O21  1.438
O21-C22  1.354
C22-C23  1.493
C22=O24  1.204
C19-N8   1.464
C1-H25   1.088
C1-H26   1.090
C1-H27   1.089
C2-H28   1.088
C2-H29   1.093
C4-H30   1.091
C5-H31   1.088
C5-H32   1.089
C5-H33   1.088
C9-H34   1.088
C10-H35  1.106
C12-H36  1.088
C16-H37  1.088
C16-H38  1.091
C17-H39  1.092
C18-H40  1.090
C18-H41  1.088
C18-H42  1.090
C19-H43  1.087
N20-H44  1.023
C23-H45  1.085
C23-H46  1.086
C23-H47  1.089

angle       value (degrees)
C1-C2-O3    111.8
C2-O3-C4    112.7
O3-C4-C5    109.9
O3-C4-C6    114.4
C5-C4-C6    110.3
C4-C6-O7    118.4
C4-C6-N8    120.1
O7-C6-N8    121.4
C6-N8-C9    122.5
C6-N8-C19   117.1
C9-N8-C19   120.3
N8-C9-C10   113.0
N8-C9-C12   114.9
C10-C9-C12  107.1

## CSc1cncc(CO)c1

bond     length (Å)
C1-S2    1.795
S2-C3    1.755
C3:C4    1.404
C4:N5    1.325
N5:C6    1.340
C6:C7    1.386
C7-C8    1.504
C8-O9    1.419
C7:C10   1.396
C10:C3   1.387
C1-H11   1.087
C1-H12   1.088
C1-H13   1.088
C4-H14   1.084
C6-H15   1.083
C8-H16   1.089
C8-H17   1.093
O9-H18   0.960
C10-H19  1.081

angle      value (degrees)
C1-S2-C3   102.1
S2-C3-C4   116.8
S2-C3-C10  125.3
C4-C3-C10  117.9
C3-C4-N5   123.8
C4-N5-C6   117.5
N5-C6-C7   123.6
C6-C7-C8   121.2
C6-C7-C10  118.4
C8-C7-C10  120.4
C7-C8-O9   112.8
C7-C10-C3  118.9

## O=C(Cc1ccc(F)cc1)C(=O)CC(F)(F)F

bond     length (Å)
O1=C2    1.209
C2-C3    1.506
C3-C4    1.512
C4:C5    1.393
C5:C6    1.391
C6:C7    1.382
C7-F8    1.342
C7:C9    1.383
C9:C10   1.389
C2-C11   1.537
C11=O12  1.207
C11-C13  1.513
C13-C14  1.510
C14-F15  1.335
C14-F16  1.334
C14-F17  1.338
C10:C4   1.395
C3-H18   1.087
C3-H19   1.089
C5-H20   1.081
C6-H21   1.080
C9-H22   1.080
C10-H23  1.082
C13-H24  1.087
C13-H25  1.086

angle      value (degrees)
O1-C2-C3   125.0
O1-C2-C11  118.9
C3-C2-C11  116.1
C2-C3-C4   108.0
C3-C4-C5   121.1
C3-C4-C10  119.7
C5-C4-C10  119.1
C4-C5-C6   120.8
C5-C6-C7   118.5
C6-C7-F8   118.9
C6-C7-C9   122.4
F8-C7-C9   118.8
C7-C9-C10  118.4
C9-C10-C4  120.9

## COc1ccc2c(S(C)(=O)=O)c[nH]c2c1

bond     length (Å)
C1-O2    1.413
O2-C3    1.359
C3:C4    1.413
C4:C5    1.376
C5:C6    1.404
C6:C7    1.436
C7-S8    1.729
S8-C9    1.767
S8=O10   1.434
S8=O11   1.434
C7:C12   1.369
C12:N13  1.367
N13:C14  1.379
C14:C15  1.399
C15:C3   1.385
C14:C6   1.403
C1-H16   1.092
C1-H17   1.084
C1-H18   1.092
C4-H19   1.080
C5-H20   1.081
C9-H21   1.087
C9-H22   1.088
C9-H23   1.086
C12-H24  1.075
N13-H25  1.002
C15-H26  1.079

angle      value (degrees)
C1-O2-C3   116.8
O2-C3-C4   114.6
O2-C3-C15  124.0
C4-C3-C15  121.4
C3-C4-C5   121.3
C4-C5-C6   118.7
C5-C6-C7   134.9
C5-C6-C14  119.0
C7-C6-C14  106.1
C6-C7-S8   128.1
C6-C7-C12  107.8
S8-C7-C12  124.1
C7-S8-C9   103.8
C7-S8-O10  108.4